Calculated reaction thermochemistry (isolated molecules, 298.15 K, machine-learned potential, ±0.6 kcal/mol)

reaction: heat of reaction (kcal/mol); Gibbs energy of reaction (kcal/mol)
N#CCCBr + C = C#N + CCCBr: 7.4; 7.2
N#CCCBr + N = N#CCCN + Br: 2.8; 3.5
NC1CCN(C2CC2)C1 + ClCl = NC1CN(C2CC2)CC1Cl + Cl: -30.0; -29.6
NC1CCN(C2CC2)C1 + [H][H] = CCCN1CCC(N)C1: -34.9; -27.2
CSCNC[N+](=O)[O-] + ClCl = CSC(Cl)NC[N+](=O)[O-] + Cl: -28.4; -27.6
CSCNC[N+](=O)[O-] + 3 [H][H] = CSCNCN + 2 O: -102.8; -99.0
NC(=O)c1ccc(S)o1 + ClCl = NC(=O)c1cc(Cl)c(S)o1 + Cl: -26.8; -25.9
NC(=O)c1ccc(S)o1 + O = N + O=C(O)c1ccc(S)o1: 2.2; 3.4